Heats of reaction, calculated (gas phase, 298.15 K, machine-learned potential, ±0.04 eV):

reaction	ΔH (eV)	ΔG (eV)
O=C(CBr)c1cccc(CO)c1 + chlorine, ClCl = O=C(CBr)c1cccc(CO)c1Cl + hydrogen chloride, Cl	-1.102	-1.053
O=C(CBr)c1cccc(CO)c1 + chlorine, ClCl = O=C(CBr)c1cccc(C(O)Cl)c1 + hydrogen chloride, Cl	-1.416	-1.370
O=C(CBr)c1cccc(CO)c1 + methylamine, CN = CN=C(CBr)c1cccc(CO)c1 + water, O	-0.046	0.005
O=C(CBr)c1cccc(CO)c1 + chlorine, ClCl = O=C(c1cccc(CO)c1)C(Cl)Br + hydrogen chloride, Cl	-1.027	-0.994
O=C(CBr)c1cccc(CO)c1 + chlorine, ClCl = O=C(CBr)c1cc(CO)ccc1Cl + hydrogen chloride, Cl	-1.107	-1.079
O=C(CBr)c1cccc(CO)c1 + nitric acid, O[N+](=O)[O-] = O=C(CBr)c1ccc([N+](=O)[O-])c(CO)c1 + water, O	-1.215	-1.117
O=C(CBr)c1cccc(CO)c1 + ammonia, N = NCC(=O)c1cccc(CO)c1 + hydrogen bromide, Br	0.087	0.082
O=C(CBr)c1cccc(CO)c1 + hydroxylamine, NO = OCc1cccc(C(CBr)=NO)c1 + water, O	-0.478	-0.405
O=C(CBr)c1cccc(Cc2ccccc2)c1 + chlorine, ClCl = O=C(c1cccc(Cc2ccccc2)c1)C(Cl)Br + hydrogen chloride, Cl	-1.048	-1.009
O=C(CBr)c1cccc(Cc2ccccc2)c1 + water, O = OC(O)(CBr)c1cccc(Cc2ccccc2)c1	-0.257	0.251
O=C(CBr)c1cccc(Cc2ccccc2)c1 + ammonia, N = NCC(=O)c1cccc(Cc2ccccc2)c1 + hydrogen bromide, Br	0.098	0.084
O=C(CBr)c1cccc(Cc2ccccc2)c1 + nitric acid, O[N+](=O)[O-] = O=C(CBr)c1cc(Cc2ccccc2)cc([N+](=O)[O-])c1 + water, O	-1.263	-1.189
O=C(CBr)c1cccc(Cc2ccccc2)c1 + methanol, CO = COC(O)(CBr)c1cccc(Cc2ccccc2)c1	-0.449	0.122
O=C(CBr)c1cccc(Cc2ccccc2)c1 + hydroxylamine, NO = ON=C(CBr)c1cccc(Cc2ccccc2)c1 + water, O	-0.475	-0.398
O=C(CBr)c1cccc(Cc2ccccc2)c1 + chlorine, ClCl = O=C(CBr)c1cccc(Cc2ccc(Cl)cc2)c1 + hydrogen chloride, Cl	-1.272	-1.232
O=C(CBr)c1cccc(Cc2ccccc2)c1 + chlorine, ClCl = O=C(CBr)c1cccc(Cc2ccccc2)c1Cl + hydrogen chloride, Cl	-1.101	-1.073
O=C(CC(F)(F)F)c1cccc(C2CC2)c1 + nitric acid, O[N+](=O)[O-] = O=C(CC(F)(F)F)c1ccc([N+](=O)[O-])c(C2CC2)c1 + water, O	-1.105	-1.036
O=C(CC(F)(F)F)c1cccc(C2CC2)c1 + hydrogen cyanide, C#N = N#CC(O)(CC(F)(F)F)c1cccc(C2CC2)c1	-0.287	0.207
O=C(CC(F)(F)F)c1cccc(C2CC2)c1 + hydrogen, [H][H] = OC(CC(F)(F)F)c1cccc(C2CC2)c1	-0.645	-0.263
O=C(CC(F)(F)F)c1cccc(C2CC2)c1 + methylamine, CN = CN=C(CC(F)(F)F)c1cccc(C2CC2)c1 + water, O	-0.035	0.023
O=C(CC(F)(F)F)c1cccc(C2CC2)c1 + methane, C = CC(=O)c1cccc(C2CC2)c1 + CC(F)(F)F	-0.128	-0.221
O=C(CC(F)(F)F)c1cccc(C2CC2)c1 + chlorine, ClCl = O=C(CC(F)(F)F)c1cc(C2CC2)ccc1Cl + hydrogen chloride, Cl	-1.088	-1.064
O=C(CC(F)(F)F)c1cccc(C2CC2)c1 + chlorine, ClCl = O=C(CC(F)(F)F)c1cccc(C2CC2Cl)c1 + hydrogen chloride, Cl	-1.162	-1.132
O=C(CC(F)(F)F)c1cccc(C2CC2)c1 + hydroxylamine, NO = ON=C(CC(F)(F)F)c1cccc(C2CC2)c1 + water, O	-0.462	-0.376
O=C(CC(F)(F)F)c1cccc(CO)c1 + water, O = OCc1cccc(C(O)(O)CC(F)(F)F)c1	-0.198	0.317
O=C(CC(F)(F)F)c1cccc(CO)c1 + chlorine, ClCl = O=C(CC(F)(F)F)c1cc(Cl)cc(CO)c1 + hydrogen chloride, Cl	-1.242	-1.213
O=C(CC(F)(F)F)c1cccc(CO)c1 + hydroxylamine, NO = OCc1cccc(C(CC(F)(F)F)=NO)c1 + water, O	-0.481	-0.398
O=C(CC(F)(F)F)c1cccc(CO)c1 + nitric acid, O[N+](=O)[O-] = O=C(CC(F)(F)F)c1cccc(CO)c1[N+](=O)[O-] + water, O	-1.006	-0.904
O=C(CC(F)(F)F)c1cccc(CO)c1 + methane, C = Cc1cccc(CO)c1 + O=CCC(F)(F)F	0.423	0.242
O=C(CC(F)(F)F)c1cccc(CO)c1 + chlorine, ClCl = O=C(CC(F)(F)F)c1cccc(C(O)Cl)c1 + hydrogen chloride, Cl	-1.419	-1.377
O=C(CC(F)(F)F)c1cccc(CO)c1 + hydrogen cyanide, C#N = N#CC(O)(CC(F)(F)F)c1cccc(CO)c1	-0.323	0.172
O=C(CC(F)(F)F)c1cccc(CO)c1 + methylamine, CN = CN=C(CC(F)(F)F)c1cccc(CO)c1 + water, O	-0.053	-0.002
O=C(CC(F)(F)F)c1cccc(Cl)c1 + methylamine, CN = CN=C(CC(F)(F)F)c1cccc(Cl)c1 + water, O	-0.061	-0.004
O=C(CC(F)(F)F)c1cccc(Cl)c1 + methane, C = CCC(=O)c1cccc(Cl)c1 + fluoroform, FC(F)F	0.197	0.102
O=C(CC(F)(F)F)c1cccc(Cl)c1 + chlorine, ClCl = O=C(c1cccc(Cl)c1)C(Cl)C(F)(F)F + hydrogen chloride, Cl	-0.937	-0.897
O=C(CC(F)(F)F)c1cccc(Cl)c1 + chlorine, ClCl = O=C(CC(F)(F)F)c1cc(Cl)ccc1Cl + hydrogen chloride, Cl	-1.077	-1.051
O=C(CC(F)(F)F)c1cccc(Cl)c1 + methanol, CO = COC(O)(CC(F)(F)F)c1cccc(Cl)c1	-0.418	0.163
O=C(CC(F)(F)F)c1cccc(Cl)c1 + water, O = OC(O)(CC(F)(F)F)c1cccc(Cl)c1	-0.224	0.297
O=C(CC(F)(F)F)c1cccc(Cl)c1 + hydrogen cyanide, C#N = N#CC(O)(CC(F)(F)F)c1cccc(Cl)c1	-0.324	0.175
O=C(CC(F)(F)F)c1cccc(Cl)c1 + hydroxylamine, NO = ON=C(CC(F)(F)F)c1cccc(Cl)c1 + water, O	-0.500	-0.412
O=C(CC(F)(F)F)c1cccc(O)c1 + methanol, CO = COC(O)(CC(F)(F)F)c1cccc(O)c1	-0.366	0.207
O=C(CC(F)(F)F)c1cccc(O)c1 + hydrogen cyanide, C#N = N#CC(O)(CC(F)(F)F)c1cccc(O)c1	-0.306	0.187
O=C(CC(F)(F)F)c1cccc(O)c1 + nitric acid, O[N+](=O)[O-] = O=C(CC(F)(F)F)c1cc(O)ccc1[N+](=O)[O-] + water, O	-1.109	-1.033
O=C(CC(F)(F)F)c1cccc(O)c1 + methane, C = CC(=O)c1cccc(O)c1 + CC(F)(F)F	-0.136	-0.227
O=C(CC(F)(F)F)c1cccc(O)c1 + chlorine, ClCl = O=C(CC(F)(F)F)c1ccc(Cl)c(O)c1 + hydrogen chloride, Cl	-1.286	-1.256
O=C(CC(F)(F)F)c1cccc(O)c1 + methylamine, CN = CN=C(CC(F)(F)F)c1cccc(O)c1 + water, O	-0.034	0.019
O=C(CC(F)(F)F)c1cccc(O)c1 + chlorine, ClCl = O=C(CC(F)(F)F)c1cccc(O)c1Cl + hydrogen chloride, Cl	-1.113	-1.082
O=C(CC(F)(F)F)c1cccc(O)c1 + hydrogen, [H][H] = Oc1cccc(C(O)CC(F)(F)F)c1	-0.669	-0.290
O=C(CC(F)(F)F)c1cccc(S)c1 + methane, C = CC(=O)c1cccc(S)c1 + CC(F)(F)F	-0.143	-0.235
O=C(CC(F)(F)F)c1cccc(S)c1 + chlorine, ClCl = O=C(c1cccc(S)c1)C(Cl)C(F)(F)F + hydrogen chloride, Cl	-0.939	-0.902
O=C(CC(F)(F)F)c1cccc(S)c1 + hydrogen cyanide, C#N = N#CC(O)(CC(F)(F)F)c1cccc(S)c1	-0.318	0.176
O=C(CC(F)(F)F)c1cccc(S)c1 + hydroxylamine, NO = ON=C(CC(F)(F)F)c1cccc(S)c1 + water, O	-0.481	-0.400
O=C(CC(F)(F)F)c1cccc(S)c1 + methanol, CO = COC(O)(CC(F)(F)F)c1cccc(S)c1	-0.401	0.174
O=C(CC(F)(F)F)c1cccc(S)c1 + methylamine, CN = CN=C(CC(F)(F)F)c1cccc(S)c1 + water, O	-0.045	0.010
O=C(CC(F)(F)F)c1cccc(S)c1 + chlorine, ClCl = O=C(CC(F)(F)F)c1ccc(Cl)c(S)c1 + hydrogen chloride, Cl	-1.244	-1.219
O=C(CC(F)(F)F)c1cccc(S)c1 + methane, C = CCC(F)(F)F + O=Cc1cccc(S)c1	0.132	0.011
O=C(CC1CC1)c1cccc(C(F)(F)F)c1 + chlorine, ClCl = O=C(CC1CC1)c1ccc(Cl)c(C(F)(F)F)c1 + hydrogen chloride, Cl	-1.131	-1.096
O=C(CC1CC1)c1cccc(C(F)(F)F)c1 + chlorine, ClCl = O=C(CC1(Cl)CC1)c1cccc(C(F)(F)F)c1 + hydrogen chloride, Cl	-1.243	-1.182
O=C(CC1CC1)c1cccc(C(F)(F)F)c1 + hydrogen cyanide, C#N = N#CC(O)(CC1CC1)c1cccc(C(F)(F)F)c1	-0.414	0.096
O=C(CC1CC1)c1cccc(C(F)(F)F)c1 + hydrogen, [H][H] = OC(CC1CC1)c1cccc(C(F)(F)F)c1	-0.610	-0.218
O=C(CC1CC1)c1cccc(C(F)(F)F)c1 + methane, C = CC(=O)c1cccc(C(F)(F)F)c1 + methylcyclopropane, CC1CC1	0.098	-0.005
O=C(CC1CC1)c1cccc(C(F)(F)F)c1 + nitric acid, O[N+](=O)[O-] = O=C(CC1CC1)c1cccc(C(F)(F)F)c1[N+](=O)[O-] + water, O	-0.796	-0.705
O=C(CC1CC1)c1cccc(C(F)(F)F)c1 + water, O = OC(O)(CC1CC1)c1cccc(C(F)(F)F)c1	-0.234	0.292
O=C(CC1CC1)c1cccc(C(F)(F)F)c1 + methane, C = ethylcyclopropane, CCC1CC1 + O=Cc1cccc(C(F)(F)F)c1	0.370	0.262